# Tautomers (computed, isolated molecules, 298.15 K, ±0.4 to 0.9 kcal/mol)

tautomer A: tautomer B | ΔH (A to B) (kcal/mol) | ΔG (A to B) (kcal/mol)
- C=C1NC=CN1C(C)C: Cc1nccn1C(C)C | -26.7 | -26.7
- C=C1NC=CN1C(C)C12OCC1CCCCS2: Cc1nccn1C(C)C12OCC1CCCCS2 | -29.0 | -28.5
- C=c1nccnc1=C(O)C(F)(F)F: Cc1nccnc1C(=O)C(F)(F)F | -26.8 | -27.3
- C=C1N=CC=NC1C(=O)C(F)(F)F: Cc1nccnc1C(=O)C(F)(F)F | -30.8 | -30.6
- C=C1NC=CN=C1C(=O)C(F)(F)F: Cc1nccnc1C(=O)C(F)(F)F | -21.2 | -21.1
- C=C1NC=CN=C1NN: Cc1nccnc1NN | -19.2 | -19.1
- C=C1NC=CNC1=NN: Cc1nccnc1NN | -21.0 | -20.6
- CC1=C(N=N)NC=CN1: Cc1nccnc1NN | -26.4 | -26.6
- Cc1ncc[nH]c1=NN: Cc1nccnc1NN | -8.4 | -7.7
- C=C1NC=CN=C1Sc1cnnc(C(CO)CCO)n1: Cc1nccnc1Sc1cnnc(C(CO)CCO)n1 | -23.5 | -22.5
- C=C1N=C(Br)N=CN1: Cc1ncnc(Br)n1 | -19.1 | -19.7
- C=C1N=CN=C(Br)N1: Cc1ncnc(Br)n1 | -19.2 | -19.7
- C=C1N=CNC(Br)=N1: Cc1ncnc(Br)n1 | -19.2 | -19.3